# Reaction enthalpies from bond strengths, calculated (isolated molecules, 298.15 K, bond dissociation enthalpies in kJ/mol, ±3 kJ/mol)

CS(=O)(=O)C(O)C=COc1ccccc1 + N → NC=COc1ccccc1 + CS(=O)(=O)CO; broken C-C in CS(=O)(=O)C(O)C=COc1ccccc1 418.5, N-H in N 448.6; formed C-N in NC=COc1ccccc1 437.1, C-H in CS(=O)(=O)CO 392.8; ΔH 867.1 - 829.9 = 37.2 kJ/mol